**Calculated bonds broken and formed (gas phase, 298.15 K, bond dissociation enthalpies in kcal/mol, ±0.6 kcal/mol)**

CC(C)C1COC(C(F)(F)F)C1 + hydrogen sulfide (S) -> FC(F)(F)C1CC(S)CO1 + propane (CCC); broken C-C in CC(C)C1COC(C(F)(F)F)C1 86.9, S-H in hydrogen sulfide (S) 90.9; formed C-S in FC(F)(F)C1CC(S)CO1 72.9, C-H in propane (CCC) 98.4; ΔH 177.8 - 171.3 = 6.5 kcal/mol

CC(C)C1COC(C(N)=O)C1 + chloromethane (CCl) -> CC1COC(C(N)=O)C1 + CC(C)Cl; broken C-C in CC(C)C1COC(C(N)=O)C1 86.9, C-Cl in chloromethane (CCl) 83.6; formed C-C in CC1COC(C(N)=O)C1 88.8, C-Cl in CC(C)Cl 85.3; ΔH 170.5 - 174.1 = -3.6 kcal/mol

CC(C)C1COC(F)C1 + methane (C) -> CC1CC(C(C)C)CO1 + hydrogen fluoride (F); broken C-F in CC(C)C1COC(F)C1 117.8, C-H in methane (C) 104.7; formed C-C in CC1CC(C(C)C)CO1 85.9, F-H in hydrogen fluoride (F) 136.3; ΔH 222.5 - 222.2 = 0.3 kcal/mol